Proton affinities, calculated (isolated molecules, 298.15 K, machine-learned potential, ±0.5 kcal/mol)

CN(CN)c1nnns1

| ion formed | atom | proton affinity (kcal/mol) |
| --- | --- | --- |
| CN(CN)c1[nH+]nns1 | N | 219.7 |
| CN(CN)c1n[nH+]ns1 | N | 218.9 |
| CN(CN)c1nn[nH+]s1 | N | 217.5 |
| CN(C[NH3+])c1nnns1 | N | 216.1 |
| C[NH+](CN)c1nnns1 | N | 200.9 |

CCc1cnnn1C

| ion formed | atom | proton affinity (kcal/mol) |
| --- | --- | --- |
| CCc1c[nH+]nn1C | N | 225.6 |
| CCc1cn[nH+]n1C | N | 213.6 |